Conformers (calculated, gas phase, atoms numbered as in the SMILES, hydrogens last, from a machine-learned potential, ±0.1 kcal/mol)

C=C[C@@H](N)C[C@H](C=C)c1ccc(C#N)cc1:

conformer  shape                                                                                     relative energy (kcal/mol)
1          C1-C2-C3-N4 114°; C2-C3-N4-H21 63°; C2-C3-C5-C6 61°; C3-C5-C6-C7 -178°; C5-C6-C7-C8 -3°   0.00
2          C1-C2-C3-N4 -2°; C2-C3-N4-H21 -60°; C2-C3-C5-C6 168°; C3-C5-C6-C7 -70°; C5-C6-C7-C8 113°  0.44
3          C1-C2-C3-N4 -2°; C2-C3-N4-H21 -63°; C2-C3-C5-C6 165°; C3-C5-C6-C7 -74°; C5-C6-C7-C8 -9°   0.85
4          C1-C2-C3-N4 -7°; C2-C3-N4-H21 -56°; C2-C3-C5-C6 55°; C3-C5-C6-C7 177°; C5-C6-C7-C8 115°   1.41
5          C1-C2-C3-N4 5°; C2-C3-N4-H21 72°; C2-C3-C5-C6 178°; C3-C5-C6-C7 -57°; C5-C6-C7-C8 122°    1.83

C=C[C@@H](N)C[C@@H](C=C)c1ccc(Cl)cc1:

conformer  shape                                                                                     relative energy (kcal/mol)
1          C1-C2-C3-N4 -2°; C2-C3-N4-H20 58°; C2-C3-C5-C6 172°; C3-C5-C6-C7 176°; C5-C6-C7-C8 2°     0.00
2          C1-C2-C3-N4 -2°; C2-C3-N4-H20 -61°; C2-C3-C5-C6 170°; C3-C5-C6-C7 171°; C5-C6-C7-C8 130°  0.42
3          C1-C2-C3-N4 120°; C2-C3-N4-H20 58°; C2-C3-C5-C6 174°; C3-C5-C6-C7 173°; C5-C6-C7-C8 130°  0.47
4          C1-C2-C3-N4 116°; C2-C3-N4-H20 -52°; C2-C3-C5-C6 63°; C3-C5-C6-C7 66°; C5-C6-C7-C8 -118°  1.04
5          C1-C2-C3-N4 -3°; C2-C3-N4-H20 60°; C2-C3-C5-C6 -54°; C3-C5-C6-C7 173°; C5-C6-C7-C8 -114°  1.98

C=C[C@@H](N)C[C@@H](C=C)c1ccc(N)cc1:

conformer  shape                                                                                       relative energy (kcal/mol)
1          C1-C2-C3-N4 -3°; C2-C3-N4-H20 -59°; C2-C3-C5-C6 171°; C3-C5-C6-C7 176°; C5-C6-C7-C8 3°      0.00
2          C1-C2-C3-N4 119°; C2-C3-N4-H20 -55°; C2-C3-C5-C6 176°; C3-C5-C6-C7 176°; C5-C6-C7-C8 3°     0.07
3          C1-C2-C3-N4 -120°; C2-C3-N4-H20 -65°; C2-C3-C5-C6 173°; C3-C5-C6-C7 172°; C5-C6-C7-C8 129°  1.42
4          C1-C2-C3-N4 4°; C2-C3-N4-H20 72°; C2-C3-C5-C6 177°; C3-C5-C6-C7 -179°; C5-C6-C7-C8 -113°    1.46
5          C1-C2-C3-N4 -3°; C2-C3-N4-H20 -56°; C2-C3-C5-C6 -53°; C3-C5-C6-C7 174°; C5-C6-C7-C8 4°      1.61